# Deprotonation enthalpies, calculated (isolated molecules, 298.15 K, ±3 kJ/mol)

## O=S(=O)(Cc1ccnnc1C(F)(F)F)C1CCCC2OCCC21

ion formed,atom,deprotonation enthalpy (kJ/mol)
O=S(=O)([CH-]c1ccnnc1C(F)(F)F)C1CCCC2OCCC21,C,1367.4
O=S(=O)(Cc1ccnnc1C(F)(F)F)[C-]1CCCC2OCCC12,C,1473.3

## O=S(=O)(NB(O)O)C1CC(B(O)O)CC1C(F)F

ion formed,atom,deprotonation enthalpy (kJ/mol)
O=S(=O)([N-]B(O)O)C1CC(B(O)O)CC1C(F)F,N,1382.6
O=S(=O)(NB(O)O)C1CC(B([O-])O)CC1C(F)F,O,1436.7
O=S(=O)(NB([O-])O)C1CC(B(O)O)CC1C(F)F,O,1444.0
O=S(=O)(NB(O)O)[C-]1CC(B(O)O)CC1C(F)F,C,1488.7